Calculated electron affinities of radicals (isolated molecules, 298.15 K, ±0.02 eV)

{"radical": "C=C(C)[C](O)C(=O)CB(O)O", "anion": "C=C(C)[C-](O)C(=O)CB(O)O", "electron_affinity_ev": 1.872}
{"radical": "C=C(C)C(O)C(=O)[CH]B(O)O", "anion": "C=C(C)C(O)C(=O)[CH-]B(O)O", "electron_affinity_ev": 3.131}
{"radical": "C=C(C)C(O)C(=O)CB([O])O", "anion": "C=C(C)C(O)C(=O)CB([O-])O", "electron_affinity_ev": 4.209}